**Bond lengths and angles, computed (isolated molecules, atoms numbered as in the SMILES, hydrogens last)**

CCCNC(=O)CN(C)C

bond	length (Å)
C1-C2	1.522
C2-C3	1.524
C3-N4	1.448
N4-C5	1.351
C5=O6	1.220
C5-C7	1.522
C7-N8	1.454
N8-C9	1.454
N8-C10	1.456

angle	value (degrees)
C1-C2-C3	112.8
C2-C3-N4	112.8
C3-N4-C5	121.8
N4-C5-O6	124.2
N4-C5-C7	114.1
O6-C5-C7	121.6
C5-C7-N8	113.0
C7-N8-C9	110.8
C7-N8-C10	110.0
C9-N8-C10	110.0

CCCNC(=O)COC(C)=O

bond	length (Å)
C1-C2	1.521
C2-C3	1.522
C3-N4	1.450
N4-C5	1.348
C5=O6	1.219
C5-C7	1.514
C7-O8	1.432
O8-C9	1.353
C9-C10	1.498
C9=O11	1.201

angle	value (degrees)
C1-C2-C3	111.4
C2-C3-N4	112.9
C3-N4-C5	121.2
N4-C5-O6	124.2
N4-C5-C7	116.7
O6-C5-C7	119.1
C5-C7-O8	110.4
C7-O8-C9	114.8
O8-C9-C10	110.9
O8-C9-O11	123.0
C10-C9-O11	126.1

CCCNC(=O)CS(C)(=O)=O

bond	length (Å)
C1-C2	1.522
C2-C3	1.523
C3-N4	1.454
N4-C5	1.349
C5=O6	1.220
C5-C7	1.523
C7-S8	1.778
S8-C9	1.763
S8=O10	1.430
S8=O11	1.440

angle	value (degrees)
C1-C2-C3	112.8
C2-C3-N4	112.7
C3-N4-C5	120.7
N4-C5-O6	124.4
N4-C5-C7	115.2
O6-C5-C7	120.5
C5-C7-S8	113.8
C7-S8-C9	103.6
C7-S8-O10	108.0
C7-S8-O11	107.5
C9-S8-O10	108.8
C9-S8-O11	108.1
O10-S8-O11	119.7